**Enthalpies of isomers, calculated (gas phase, 298.15 K, machine-learned potential, ±1 kJ/mol)**

**C14H17N5O5**

isomer: relative enthalpy (kJ/mol)
Cc1c(C(=O)Nc2nnno2)ccc(CCO)c1[C@@H](/C=N/O)CO: 0
Cc1c(C(=O)Nc2nnno2)ccc(CCO)c1[C@@H](/C=N\O)CO: 10

**C10H19NO**

C=C[C@@H](CO)N/C=C/C(C)(C)C: 0
C=C[C@@H](CO)N/C=C\C(C)(C)C: 7

**C10H13F3O2**

C=C[C@@H](OC/C=C/C(=C)C)OC(F)(F)F: 0
C=C[C@@H](OC/C=C\C(=C)C)OC(F)(F)F: 16

**C2H3BN4O3S**

O/N=C\OB(O)c1nnns1: 0
O/N=C/OB(O)c1nnns1: 6